Tautomers (computed, isolated molecules, 298.15 K, machine-learned potential, ±0.5 kcal/mol)

tautomer A,tautomer B,ΔH (A to B) (kcal/mol),ΔG (A to B) (kcal/mol),B at equilibrium (%)
C=C(O)C1CCN(Br)CC1,CC(=O)C1CCN(Br)CC1,-10.9,-11.5,>99
CC(O)=C1CCN(Br)CC1,CC(=O)C1CCN(Br)CC1,-11.1,-11.2,>99